**Table of single atoms of F and Li, Li18F4, computed**

Start (Å):
Li (-3.65, -2.42, -0.05); Li (-1.81, -2.38, -0.06); Li (-0.08, -2.32, -0.03); Li (1.55, -2.37, 0.02); Li (3.27, -2.44, -0.05); Li (3.63, -1.12, 0.05); Li (3.72, 0.80, -0.01); Li (3.57, 2.41, 0.03); Li (1.75, 2.49, 0.06); Li (0.08, 2.42, 0.03); Li (-1.64, 2.37, -0.06); Li (-3.37, 2.51, 0.02); Li (-3.66, 0.91, 0.03); Li (-3.69, -0.61, -0.03); F (-3.65, -2.54, -1.87); F (-3.67, -2.38, -3.67); Li (-3.81, 2.43, -1.89); Li (-3.73, 2.32, -3.59); F (3.69, -2.45, -1.83); F (3.55, -2.49, -3.55); Li (3.65, 2.38, -1.72); Li (3.54, 2.44, -3.62)

Relaxed: Li18F4
Energy released: 1174 kcal/mol, ±2%

Relaxed positions (Å):
Li (-1.85, -1.62, 0.22); Li (-0.66, -3.12, -1.76); Li (1.03, -2.15, 1.19); Li (2.17, -1.97, -3.33); Li (2.32, -3.52, -1.15); Li (3.76, -1.24, -1.26); Li (2.14, 0.62, 0.76); Li (0.25, 2.90, 2.02); Li (0.38, 3.10, -1.47); Li (0.87, -0.82, -1.16); Li (-0.77, 1.12, 0.09); Li (-2.25, 3.38, 0.43); Li (-2.26, 0.90, 2.29); Li (-2.22, -0.81, -2.32); F (-2.18, -2.33, -1.36); F (-3.47, 0.46, -2.13); Li (-3.83, 0.70, -0.42); Li (-2.47, 1.91, -2.25); F (3.40, -2.68, -2.25); F (1.50, 2.50, -2.71); Li (2.81, 1.57, -2.04); Li (0.55, 1.04, -3.17)

Heated to 2200 K, 1.5 ps at each temperature: Li10F3, Li2F, Li2 and 4 Li